# Calculated interaction energies of [OH-] and Fc1ccccc1, O···H (isolated molecules, molecules kept rigid in the shapes that they have in contact, zero with the same shapes far apart, ±0.1 kcal/mol)

| distance (Å) | energy (kcal/mol) |
| --- | --- |
| 1.33 | -10.0 |
| 1.53 | -16.7 |
| 1.73 | -18.2 |
| 1.93 | -17.4 |
| 2.13 | -15.7 |
| 2.43 | -12.9 |
| 2.73 | -10.5 |
| 3.23 | -7.4 |
| 3.73 | -5.4 |
| 4.73 | -3.2 |
| 5.73 | -2.0 |
| 7.73 | -1.0 |